## Computed conformers (isolated molecules, atoms numbered as in the SMILES, hydrogens last, ±0.004 eV)

### C#CCCC(=O)/C=C/c1cccs1

{"conformer": "1", "shape": "C2-C3-C4-C5 180°; C3-C4-C5-O6 -1°; C4-C5-C7-C8 -180°; C7-C8-C9-C10 -180°", "relative_energy_ev": 0.000}
{"conformer": "2", "shape": "C2-C3-C4-C5 -180°; C3-C4-C5-O6 0°; C4-C5-C7-C8 0°; C7-C8-C9-C10 -180°", "relative_energy_ev": 0.010}
{"conformer": "3", "shape": "C2-C3-C4-C5 -180°; C3-C4-C5-O6 0°; C4-C5-C7-C8 -180°; C7-C8-C9-C10 0°", "relative_energy_ev": 0.053}
{"conformer": "4", "shape": "C2-C3-C4-C5 180°; C3-C4-C5-O6 0°; C4-C5-C7-C8 0°; C7-C8-C9-C10 0°", "relative_energy_ev": 0.053}
{"conformer": "5", "shape": "C2-C3-C4-C5 71°; C3-C4-C5-O6 15°; C4-C5-C7-C8 -1°; C7-C8-C9-C10 -180°", "relative_energy_ev": 0.059}

### COc1c[nH]c(C)n1

{"conformer": "1", "shape": "C1-O2-C3-C4 180°", "relative_energy_ev": 0.000}
{"conformer": "2", "shape": "C1-O2-C3-C4 0°", "relative_energy_ev": 0.036}

### C#C[C@H](C=O)CC(F)F

{"conformer": "1", "shape": "C2-C3-C4-O5 -131°; C2-C3-C6-C7 -63°; C3-C6-C7-F8 -179°", "relative_energy_ev": 0.000}
{"conformer": "2", "shape": "C2-C3-C4-O5 139°; C2-C3-C6-C7 -61°; C3-C6-C7-F8 -63°", "relative_energy_ev": 0.050}
{"conformer": "3", "shape": "C2-C3-C4-O5 168°; C2-C3-C6-C7 52°; C3-C6-C7-F8 58°", "relative_energy_ev": 0.061}
{"conformer": "4", "shape": "C2-C3-C4-O5 -113°; C2-C3-C6-C7 -150°; C3-C6-C7-F8 -50°", "relative_energy_ev": 0.069}
{"conformer": "5", "shape": "C2-C3-C4-O5 9°; C2-C3-C6-C7 59°; C3-C6-C7-F8 -178°", "relative_energy_ev": 0.102}

### OC[C@H]1CC[C@H](CO)[C@@H](C2CC2)C1

{"conformer": "1", "shape": "H14-O1-C2-C3 -64°; O1-C2-C3-C4 176°; C5-C6-C7-O8 -65°; C6-C7-O8-H25 178°; C6-C9-C10-C11 -160°; C2 on C3 equatorial; C7 on C6 equatorial; C10 on C9 equatorial", "relative_energy_ev": 0.000}
{"conformer": "2", "shape": "H14-O1-C2-C3 179°; O1-C2-C3-C4 174°; C5-C6-C7-O8 -64°; C6-C7-O8-H25 179°; C6-C9-C10-C11 -161°; C2 on C3 equatorial; C7 on C6 equatorial; C10 on C9 equatorial", "relative_energy_ev": 0.001}
{"conformer": "3", "shape": "H14-O1-C2-C3 179°; O1-C2-C3-C4 174°; C5-C6-C7-O8 58°; C6-C7-O8-H25 176°; C6-C9-C10-C11 -163°; C2 on C3 equatorial; C7 on C6 equatorial; C10 on C9 equatorial", "relative_energy_ev": 0.018}
{"conformer": "4", "shape": "H14-O1-C2-C3 180°; O1-C2-C3-C4 -63°; C5-C6-C7-O8 58°; C6-C7-O8-H25 175°; C6-C9-C10-C11 -163°; C2 on C3 equatorial; C7 on C6 equatorial; C10 on C9 equatorial", "relative_energy_ev": 0.038}
{"conformer": "5", "shape": "H14-O1-C2-C3 -70°; O1-C2-C3-C4 -61°; C5-C6-C7-O8 60°; C6-C7-O8-H25 -66°; C6-C9-C10-C11 -163°; C2 on C3 equatorial; C7 on C6 equatorial; C10 on C9 equatorial", "relative_energy_ev": 0.040}